Calculated electron affinities of radicals (gas phase, 298.15 K, ±0.5 kcal/mol)

radical,anion,electron affinity (kcal/mol)
C[C](N=O)S(C)=O,C[C-](N=O)S(C)=O,52.1
C[C](N=O)S(C)(=O)=O,C[C-](N=O)S(C)(=O)=O,59.4
[CH2]S(=O)(=O)C(C)N=O,[CH2-]S(=O)(=O)C(C)N=O,63.0